## Computed acidities (gas phase, 298.15 K, ±0.02 eV)

### CNC1CSCN1CN

ion formed: atom | deprotonation enthalpy (eV)
C[N-]C1CSCN1CN: N | 16.298
CNC1CSCN1C[NH-]: N | 16.445

### CNC1NCC(C#N)S1

CNC1NC[C-](C#N)S1: C | 15.508